# Computed reaction thermochemistry (gas phase, 298.15 K, ±0.7 kcal/mol)

reaction	heat of reaction (kcal/mol)	Gibbs energy of reaction (kcal/mol)
CC(C)N1CCC(C=O)CC1=O + OO -> CC(C)N1CCC(C(=O)O)CC1=O + O	-88.4	-87.1
CC(C)N1CCC(C=O)CC1=O + C -> CC + CCN1CCC(C=O)CC1=O	3.9	2.4
CC(=O)CC(=O)c1cccc(C)c1 + O -> Cc1cccc(C(=O)CC(C)(O)O)c1	-7.4	5.0
CC(=O)CC(=O)c1cccc(C)c1 + C#N -> Cc1cccc(C(=O)CC(C)(O)C#N)c1	-12.8	-0.6
C=CC(C)C[N+](=O)[O-] + Br -> CC(CCBr)C[N+](=O)[O-]	-17.5	-5.9
C=CC(C)C[N+](=O)[O-] + [H][H] -> CCC(C)C[N+](=O)[O-]	-30.3	-21.6
CC(C)(CC=O)S(C)(=O)=O + ClCl -> CC(CCl)(CC=O)S(C)(=O)=O + Cl	-26.5	-25.7
CC(C)(CC=O)S(C)(=O)=O + ClCl -> CC(C)(CC=O)S(=O)(=O)CCl + Cl	-21.1	-20.2